Conformers (computed, gas phase, atoms numbered as in the SMILES, hydrogens last, ±0.004 eV):

Cc1cccc(CSc2cccc(NOC(F)(F)F)c2)c1

conformer	shape	ΔE (eV)
1	C5-C6-C7-S8 101°; C6-C7-S8-C9 -56°; C7-S8-C9-C10 -95°; C12-C13-N14-O15 35°; C13-N14-O15-C16 -127°	0.000
2	C5-C6-C7-S8 -106°; C6-C7-S8-C9 57°; C7-S8-C9-C10 95°; C12-C13-N14-O15 -137°; C13-N14-O15-C16 -128°	0.007
3	C5-C6-C7-S8 -105°; C6-C7-S8-C9 53°; C7-S8-C9-C10 84°; C12-C13-N14-O15 147°; C13-N14-O15-C16 129°	0.020
4	C5-C6-C7-S8 -77°; C6-C7-S8-C9 -55°; C7-S8-C9-C10 97°; C12-C13-N14-O15 36°; C13-N14-O15-C16 -126°	0.031
5	C5-C6-C7-S8 125°; C6-C7-S8-C9 -58°; C7-S8-C9-C10 148°; C12-C13-N14-O15 146°; C13-N14-O15-C16 131°	0.051

C#Cc1cnc(NS(=O)(=O)c2nnon2)c(B(O)O)n1

conformer	shape	ΔE (eV)
1	N5-C6-N7-S8 -10°; C6-N7-S8-O9 176°; N7-S8-C11-N12 43°; C6-C16-B17-O18 -179°; C16-B17-O18-H24 0°; hydrogen bond N7-H···O19 1.99 Å; hydrogen bond O18-H···N20 2.28 Å	0.000
2	N5-C6-N7-S8 -10°; C6-N7-S8-O9 179°; N7-S8-C11-N12 -156°; C6-C16-B17-O18 -180°; C16-B17-O18-H24 0°; hydrogen bond N7-H···O19 1.98 Å; hydrogen bond O18-H···N20 2.27 Å	0.015
3	N5-C6-N7-S8 -10°; C6-N7-S8-O9 -47°; N7-S8-C11-N12 -151°; C6-C16-B17-O18 2°; C16-B17-O18-H24 179°; hydrogen bond N7-H···O18 1.99 Å; hydrogen bond O19-H···N20 2.27 Å	0.015
4	N5-C6-N7-S8 -26°; C6-N7-S8-O9 177°; N7-S8-C11-N12 41°; C6-C16-B17-O18 -13°; C16-B17-O18-H24 -6°; hydrogen bond O19-H···N20 2.25 Å	0.326

COC(=O)c1cc(C(=O)Nc2c[nH]nn2)n[nH]1

conformer	shape	ΔE (eV)
1	C1-O2-C3-O4 0°; O2-C3-C5-C6 1°; C6-C7-C8-O9 0°; C7-C8-N10-C11 179°; C8-N10-C11-C12 1°	0.000
2	C1-O2-C3-O4 0°; O2-C3-C5-C6 0°; C6-C7-C8-O9 0°; C7-C8-N10-C11 -180°; C8-N10-C11-C12 0°	0.045
3	C1-O2-C3-O4 0°; O2-C3-C5-C6 -180°; C6-C7-C8-O9 0°; C7-C8-N10-C11 -180°; C8-N10-C11-C12 0°	0.049
4	C1-O2-C3-O4 0°; O2-C3-C5-C6 0°; C6-C7-C8-O9 -174°; C7-C8-N10-C11 -179°; C8-N10-C11-C12 -1°	0.253
5	C1-O2-C3-O4 0°; O2-C3-C5-C6 -180°; C6-C7-C8-O9 179°; C7-C8-N10-C11 180°; C8-N10-C11-C12 0°	0.291

N[C@H]1[C@H](C(=O)O)[C@H](S)N(C#Cc2cc([N+](=O)[O-])co2)[C@@H]1Br

conformer	shape	ΔE (eV)
1	H22-N1-C2-C3 -71°; C2-C3-C4-O5 -144°; C3-C4-O6-H26 -3°; C3-C7-S8-H28 69°; C13-C14-N15-O16 180°; hydrogen bond O6-H···N1 1.89 Å	0.000
2	H22-N1-C2-C3 67°; C2-C3-C4-O5 16°; C3-C4-O6-H26 -178°; C3-C7-S8-H28 83°; C13-C14-N15-O16 1°	0.022
3	H22-N1-C2-C3 -175°; C2-C3-C4-O5 4°; C3-C4-O6-H26 180°; C3-C7-S8-H28 -180°; C13-C14-N15-O16 180°	0.029
4	H22-N1-C2-C3 -177°; C2-C3-C4-O5 -155°; C3-C4-O6-H26 178°; C3-C7-S8-H28 78°; C13-C14-N15-O16 0°	0.051

N[C@H]1[C@H](C(=O)O)[C@@H](S)N(C#Cc2cc([N+](=O)[O-])co2)[C@H]1Br

conformer	shape	ΔE (eV)
1	H22-N1-C2-C3 -75°; C2-C3-C4-O5 -129°; C3-C4-O6-H26 -8°; C3-C7-S8-H28 57°; C13-C14-N15-O16 180°; hydrogen bond O6-H···N1 1.94 Å	0.000
2	H22-N1-C2-C3 -76°; C2-C3-C4-O5 -129°; C3-C4-O6-H26 -8°; C3-C7-S8-H28 -162°; C13-C14-N15-O16 180°; hydrogen bond O6-H···N1 1.93 Å	0.015
3	H22-N1-C2-C3 -70°; C2-C3-C4-O5 -67°; C3-C4-O6-H26 -178°; C3-C7-S8-H28 55°; C13-C14-N15-O16 0°	0.044
4	H22-N1-C2-C3 -75°; C2-C3-C4-O5 -136°; C3-C4-O6-H26 -6°; C3-C7-S8-H28 -81°; C13-C14-N15-O16 -1°; hydrogen bond O6-H···N1 1.91 Å	0.046
5	H22-N1-C2-C3 -71°; C2-C3-C4-O5 -66°; C3-C4-O6-H26 -178°; C3-C7-S8-H28 -165°; C13-C14-N15-O16 -1°	0.055

N[C@H]1[C@H](C(=O)O)[C@@H](S)N(C#Cc2cc([N+](=O)[O-])co2)[C@@H]1Br

conformer	shape	ΔE (eV)
1	H22-N1-C2-C3 180°; C2-C3-C4-O5 -134°; C3-C4-O6-H26 178°; C3-C7-S8-H28 179°; C13-C14-N15-O16 0°	0.000
2	H22-N1-C2-C3 179°; C2-C3-C4-O5 -133°; C3-C4-O6-H26 178°; C3-C7-S8-H28 180°; C13-C14-N15-O16 -179°	0.003
3	H22-N1-C2-C3 -60°; C2-C3-C4-O5 -134°; C3-C4-O6-H26 178°; C3-C7-S8-H28 180°; C13-C14-N15-O16 0°	0.006
4	H22-N1-C2-C3 74°; C2-C3-C4-O5 -132°; C3-C4-O6-H26 179°; C3-C7-S8-H28 -179°; C13-C14-N15-O16 180°	0.032
5	H22-N1-C2-C3 76°; C2-C3-C4-O5 -136°; C3-C4-O6-H26 178°; C3-C7-S8-H28 -80°; C13-C14-N15-O16 0°	0.093